**Isomers (calculated, gas phase, 298.15 K, machine-learned potential, ±1 kJ/mol)**

C8H14ClNO

isomer	enthalpy above the lowest of these (kJ/mol)
C=C[C@H](O/C=C/CCl)N(C)C	1.5
C=C[C@H](O/C=C\CCl)N(C)C	0.0

C14H25N5O5

isomer	enthalpy above the lowest of these (kJ/mol)
CCO[C@H]1N[C@H]([C@](CO/C=N\O)(CC(C)C)OC)Oc2nn[nH]c21	17.4
CCO[C@H]1N[C@H]([C@](CO/C=N/O)(CC(C)C)OC)Oc2nn[nH]c21	11.0
CCO[C@H]1N[C@@H]([C@](CO/C=N/O)(CC(C)C)OC)Oc2nn[nH]c21	6.1
CCO[C@H]1N[C@H]([C@@](CO/C=N/O)(CC(C)C)OC)Oc2nn[nH]c21	0.0

C9H14O5S

isomer	enthalpy above the lowest of these (kJ/mol)
COC(=O)[C@H]1C[C@@H](S(C)(=O)=O)CCC1=O	1.2
COC(=O)[C@H]1C[C@H](S(C)(=O)=O)CCC1=O	0.0

C8H15N

isomer	enthalpy above the lowest of these (kJ/mol)
CC[C@]12CCCC[C@@H]1N2	164.8
CC[C@]12CCCC[C@H]1N2	0.0